# Reaction enthalpies from bond strengths (computed, isolated molecules, 298.15 K, bond dissociation enthalpies in kcal/mol, from a machine-learned potential, ±0.5 kcal/mol)

CC(C)(C)c1ccoc1 + ammonia (N) → Nc1ccoc1 + isobutane (CC(C)C): ΔH 10.7 kcal/mol
  broken: C-C in CC(C)(C)c1ccoc1 107.0, N-H in ammonia (N) 107.2
  formed: C-N in Nc1ccoc1 106.7, C-H in isobutane (CC(C)C) 96.8